**Conformers (calculated, gas phase, atoms numbered as in the SMILES, hydrogens last, ±0.004 eV)**

COc1cc(NO)cc(Cl)c1N:

conformer: shape | ΔE (eV)
1: C1-O2-C3-C4 -1°; C4-C5-N6-O7 32°; C5-N6-O7-H18 -126°; C9-C11-N12-H20 27° | 0.000
2: C1-O2-C3-C4 1°; C4-C5-N6-O7 -162°; C5-N6-O7-H18 -121°; C9-C11-N12-H20 27° | 0.007
3: C1-O2-C3-C4 95°; C4-C5-N6-O7 158°; C5-N6-O7-H18 123°; C9-C11-N12-H20 24° | 0.090
4: C1-O2-C3-C4 92°; C4-C5-N6-O7 31°; C5-N6-O7-H18 -124°; C9-C11-N12-H20 25° | 0.099

CNS(=O)(=O)c1nnc(CO)nc1Cl:

1: C1-N2-S3-O4 176°; N2-S3-C6-N7 -7°; N8-C9-C10-O11 2°; C9-C10-O11-H21 -2°; hydrogen bond O11-H···N8 2.05 Å | 0.000
2: C1-N2-S3-O4 177°; N2-S3-C6-N7 -8°; N8-C9-C10-O11 157°; C9-C10-O11-H21 34°; hydrogen bond O11-H···N12 2.18 Å | 0.027
3: C1-N2-S3-O4 -41°; N2-S3-C6-N7 6°; N8-C9-C10-O11 -177°; C9-C10-O11-H21 -7°; hydrogen bond O11-H···N12 2.07 Å | 0.033
4: C1-N2-S3-O4 14°; N2-S3-C6-N7 115°; N8-C9-C10-O11 -4°; C9-C10-O11-H21 7°; hydrogen bond O11-H···N8 2.06 Å | 0.161

COC(=O)c1cccc(C(=O)OCC#N)c1:

1: C1-O2-C3-O4 0°; O2-C3-C5-C6 -180°; C8-C9-C10-O11 0°; C9-C10-O12-C13 179°; C10-O12-C13-C14 -180° | 0.000
2: C1-O2-C3-O4 0°; O2-C3-C5-C6 -180°; C8-C9-C10-O11 179°; C9-C10-O12-C13 180°; C10-O12-C13-C14 -180° | 0.005
3: C1-O2-C3-O4 0°; O2-C3-C5-C6 -2°; C8-C9-C10-O11 0°; C9-C10-O12-C13 -179°; C10-O12-C13-C14 78° | 0.011
4: C1-O2-C3-O4 0°; O2-C3-C5-C6 -180°; C8-C9-C10-O11 -176°; C9-C10-O12-C13 -179°; C10-O12-C13-C14 80° | 0.014
5: C1-O2-C3-O4 0°; O2-C3-C5-C6 0°; C8-C9-C10-O11 179°; C9-C10-O12-C13 -180°; C10-O12-C13-C14 -180° | 0.020

C=CC[C@@H](CC=O)C(F)F:

1: C1-C2-C3-C4 116°; C2-C3-C4-C5 171°; C3-C4-C5-C6 -74°; C4-C5-C6-O7 -5°; C3-C4-C8-F9 176° | 0.000
2: C1-C2-C3-C4 -118°; C2-C3-C4-C5 68°; C3-C4-C5-C6 -167°; C4-C5-C6-O7 1°; C3-C4-C8-F9 -60° | 0.005
3: C1-C2-C3-C4 -118°; C2-C3-C4-C5 58°; C3-C4-C5-C6 62°; C4-C5-C6-O7 7°; C3-C4-C8-F9 64° | 0.017
4: C1-C2-C3-C4 116°; C2-C3-C4-C5 -50°; C3-C4-C5-C6 -68°; C4-C5-C6-O7 -6°; C3-C4-C8-F9 172° | 0.038
5: C1-C2-C3-C4 11°; C2-C3-C4-C5 72°; C3-C4-C5-C6 -165°; C4-C5-C6-O7 1°; C3-C4-C8-F9 -59° | 0.049

O=C[C@@H]([SiH3])/C=C/Cl:

1: O1-C2-C3-Si4 -102°; C2-C3-C5-C6 146° | 0.000
2: O1-C2-C3-Si4 -98°; C2-C3-C5-C6 -30° | 0.018
3: O1-C2-C3-Si4 100°; C2-C3-C5-C6 16° | 0.089

O=C[C@@H]([SiH3])/C=C\Cl:

1: O1-C2-C3-Si4 -102°; C2-C3-C5-C6 152° | 0.000
2: O1-C2-C3-Si4 87°; C2-C3-C5-C6 150° | 0.061
3: O1-C2-C3-Si4 25°; C2-C3-C5-C6 -47° | 0.130